Reaction thermochemistry, calculated (isolated molecules, 298.15 K, ±0.02 eV):

reaction	type	heat of reaction (eV)
C#CC=CC(O)C=O + hydrogen chloride, Cl -> C#CCC(Cl)C(O)C=O	addition of hydrogen chloride to the C=C bond	-0.561
C#CC=CC(O)C=O + methane, C -> propyne, C#CC + C=CC(O)C=O	exchange of groups with methane	0.264
C#CC=CC(O)C=O + methane, C -> C#CC=CC(C)O + formaldehyde, C=O	exchange of groups with methane	0.448
C#CC=CC(O)C=O + water, O -> C#CC=CC(O)C(O)O	hydration of the carbonyl group	-0.335
C#CC=CC(O)C=O + hydrogen, [H][H] -> C#CC=CC(O)CO	hydrogenation of the C=O bond	-0.775
C#CC=CC(O)C=O + hydrogen cyanide, C#N -> C#CC=CC(O)C(O)C#N	addition of hydrogen cyanide to the carbonyl group	-0.552
C#CC=CC(O)C=O + bromine, BrBr -> C#CC(Br)C(Br)C(O)C=O	addition of bromine to the C=C bond	-0.941
C#CC=CC(O)C=O + water, O -> C#CC(O)CC(O)C=O	addition of water to the C=C bond	-0.334